# Heats of reaction (computed, gas phase, 298.15 K, ±0.6 kcal/mol)

reaction: reaction enthalpy (kcal/mol)
- C1CCC2CC2CC1 + chlorine, ClCl → ClC12CCCCCC1C2 + hydrogen chloride, Cl: -29.7
- C1CCC2CC2CC1 + chlorine, ClCl → ClC1C2CCCCCC12 + hydrogen chloride, Cl: -28.9
- C1CCC2CC2CC1 + hydrogen, [H][H] → C1CCCCCCC1: -25.8
- C1CCC2CC2CC1 + hydrogen, [H][H] → CC1CCCCCC1: -32.9